Calculated conformers of CC(C)(C)[C@H]([C@@H](F)Cc1cncs1)[Si](C)(C)C (gas phase, atoms numbered as in the SMILES, hydrogens last, machine-learned potential, ±0.4 kJ/mol):

conformer: shape | ΔE (kJ/mol)
1: C1-C2-C5-C6 -40°; C2-C5-C6-F7 -42°; C5-C6-C8-C9 62°; C6-C8-C9-C10 -106°; C2-C5-Si14-C15 -42° | 0.0
2: C1-C2-C5-C6 175°; C2-C5-C6-F7 148°; C5-C6-C8-C9 170°; C6-C8-C9-C10 -120°; C2-C5-Si14-C15 -69° | 0.0
3: C1-C2-C5-C6 168°; C2-C5-C6-F7 -73°; C5-C6-C8-C9 65°; C6-C8-C9-C10 -135°; C2-C5-Si14-C15 -76° | 2.4
4: C1-C2-C5-C6 53°; C2-C5-C6-F7 148°; C5-C6-C8-C9 172°; C6-C8-C9-C10 98°; C2-C5-Si14-C15 -69° | 2.4
5: C1-C2-C5-C6 -74°; C2-C5-C6-F7 -77°; C5-C6-C8-C9 172°; C6-C8-C9-C10 106°; C2-C5-Si14-C15 -76° | 2.5